**Heats of reaction (calculated, gas phase, 298.15 K, ±0.02 to 0.06 eV)**

reaction	type	ΔH (eV)	ΔG (eV)
C=CC1CCN(C)C(=O)C1 + chlorine, ClCl = C=CC1(Cl)CCN(C)C(=O)C1 + hydrogen chloride, Cl	chlorination of a saturated carbon	-1.360	-1.336
C=CC1CCN(C)C(=O)C1 + hydrogen bromide, Br = CC(Br)C1CCN(C)C(=O)C1	addition of hydrogen bromide to the C=C bond	-0.838	-0.379
C=CC1CCN(C)C(=O)C1 + hydrogen bromide, Br = CN1CCC(CCBr)CC1=O	addition of hydrogen bromide to the C=C bond	-0.745	-0.286
C=CC1CCN(C)C(=O)C1 + chlorine, ClCl = C=CC1CC(=O)N(C)C(Cl)C1 + hydrogen chloride, Cl	chlorination of a saturated carbon	-1.451	-1.442
CC(=O)NC=CC[N+](=O)[O-] + hydrogen chloride, Cl = CC(=O)NCC(Cl)C[N+](=O)[O-]	addition of hydrogen chloride to the C=C bond	-0.435	0.028
CC(=O)NC=CC[N+](=O)[O-] + methane, C = CC=CNC(C)=O + nitromethane, C[N+](=O)[O-]	exchange of groups with methane	0.246	0.094
CC(=O)NC=CC[N+](=O)[O-] + water, O = acetic acid, CC(=O)O + NC=CC[N+](=O)[O-]	hydrolysis of the C(=O)-N bond	0.109	0.051
CC(=O)NC=CC[N+](=O)[O-] + bromine, BrBr = CC(=O)NC(Br)C(Br)C[N+](=O)[O-]	addition of bromine to the C=C bond	-0.948	-0.447
C[Si](C)(C)C(N)C(=O)O + chlorine, ClCl = C[Si](C)(CCl)C(N)C(=O)O + hydrogen chloride, Cl	chlorination of a saturated carbon	-1.116	-1.120
C[Si](C)(C)C(N)C(=O)O + methylamine, CN = CNC(=O)C(N)[Si](C)(C)C + water, O	condensation of the acid with methylamine	-0.360	-0.343
C[Si](C)(C)C(N)C(=O)O = C[Si](C)(C)CN + carbon dioxide, O=C=O	loss of carbon dioxide	-0.090	-0.597
C[Si](C)(C)C(N)C(=O)O + methane, C = acetic acid, CC(=O)O + C[Si](C)(C)CN	exchange of groups with methane	0.304	0.144
CCC[Si](C)(C)c1nc2cc(Nc3cnc(OC)cn3)nnc2o1 + nitric acid, O[N+](=O)[O-] = CCC[Si](C)(C)c1nc2cc(Nc3ncc(OC)nc3[N+](=O)[O-])nnc2o1 + water, O	nitration of the aromatic ring with nitric acid	-1.207	-1.114
CCC[Si](C)(C)c1nc2cc(Nc3cnc(OC)cn3)nnc2o1 + chlorine, ClCl = COc1cnc(Nc2cc3nc([Si](C)(C)CC(C)Cl)oc3nn2)cn1 + hydrogen chloride, Cl	chlorination of a saturated carbon	-1.413	-1.350
CCC[Si](C)(C)c1nc2cc(Nc3cnc(OC)cn3)nnc2o1 + nitric acid, O[N+](=O)[O-] = CCC[Si](C)(C)c1nc2c([N+](=O)[O-])c(Nc3cnc(OC)cn3)nnc2o1 + water, O	nitration of the aromatic ring with nitric acid	-0.969	-0.867
CCC[Si](C)(C)c1nc2cc(Nc3cnc(OC)cn3)nnc2o1 + chlorine, ClCl = COc1cnc(Nc2cc3nc([Si](C)(C)CCCCl)oc3nn2)cn1 + hydrogen chloride, Cl	chlorination of a saturated carbon	-1.284	-1.231